Conformers, calculated (isolated molecules, atoms numbered as in the SMILES, hydrogens last, ±0.004 eV)

C/C=C/C=C\C=C/S(C)(=O)=O:

| conformer | shape | relative energy (eV) |
| --- | --- | --- |
| 1 | C2-C3-C4-C5 -180°; C4-C5-C6-C7 -175°; C6-C7-S8-C9 79° | 0.000 |
| 2 | C2-C3-C4-C5 -180°; C4-C5-C6-C7 178°; C6-C7-S8-C9 -94° | 0.003 |
| 3 | C2-C3-C4-C5 180°; C4-C5-C6-C7 -180°; C6-C7-S8-C9 -180° | 0.086 |
| 4 | C2-C3-C4-C5 42°; C4-C5-C6-C7 -168°; C6-C7-S8-C9 76° | 0.121 |
| 5 | C2-C3-C4-C5 -42°; C4-C5-C6-C7 172°; C6-C7-S8-C9 92° | 0.131 |

C=CO[C@@H](/C=C\C(C)=O)C(=C)C:

| conformer | shape | relative energy (eV) |
| --- | --- | --- |
| 1 | C1-C2-O3-C4 171°; C2-O3-C4-C5 171°; O3-C4-C5-C6 -148°; C5-C6-C7-C8 172°; O3-C4-C10-C11 129° | 0.000 |
| 2 | C1-C2-O3-C4 -167°; C2-O3-C4-C5 75°; O3-C4-C5-C6 -137°; C5-C6-C7-C8 167°; O3-C4-C10-C11 -9° | 0.012 |
| 3 | C1-C2-O3-C4 -168°; C2-O3-C4-C5 78°; O3-C4-C5-C6 -115°; C5-C6-C7-C8 -161°; O3-C4-C10-C11 -135° | 0.060 |
| 4 | C1-C2-O3-C4 -2°; C2-O3-C4-C5 75°; O3-C4-C5-C6 -153°; C5-C6-C7-C8 3°; O3-C4-C10-C11 -130° | 0.066 |

FCCC(=S)Br:

| conformer | shape | relative energy (eV) |
| --- | --- | --- |
| 1 | F1-C2-C3-C4 -62°; C2-C3-C4-S5 114° | 0.000 |
| 2 | F1-C2-C3-C4 178°; C2-C3-C4-S5 100° | 0.016 |
| 3 | F1-C2-C3-C4 65°; C2-C3-C4-S5 73° | 0.045 |

NCCCCC(=O)O:

| conformer | shape | relative energy (eV) |
| --- | --- | --- |
| 1 | H9-N1-C2-C3 79°; N1-C2-C3-C4 89°; C2-C3-C4-C5 -57°; C3-C4-C5-C6 -65°; C4-C5-C6-O7 -89°; hydrogen bond O8-H···N1 1.81 Å | 0.000 |
| 2 | H9-N1-C2-C3 72°; N1-C2-C3-C4 -62°; C2-C3-C4-C5 -175°; C3-C4-C5-C6 71°; C4-C5-C6-O7 13° | 0.041 |
| 3 | H9-N1-C2-C3 -62°; N1-C2-C3-C4 65°; C2-C3-C4-C5 -180°; C3-C4-C5-C6 71°; C4-C5-C6-O7 13° | 0.043 |
| 4 | H9-N1-C2-C3 -72°; N1-C2-C3-C4 64°; C2-C3-C4-C5 178°; C3-C4-C5-C6 -179°; C4-C5-C6-O7 1° | 0.045 |
| 5 | H9-N1-C2-C3 178°; N1-C2-C3-C4 -179°; C2-C3-C4-C5 -180°; C3-C4-C5-C6 180°; C4-C5-C6-O7 -2° | 0.047 |

Nc1ccc(/C(=C\CCO)C2CC2)cc1:

| conformer | shape | relative energy (eV) |
| --- | --- | --- |
| 1 | H16-N1-C2-C3 27°; C4-C5-C6-C7 134°; C6-C7-C8-C9 117°; C7-C8-C9-O10 -59°; C8-C9-O10-H25 56° | 0.000 |
| 2 | H16-N1-C2-C3 -27°; C4-C5-C6-C7 55°; C6-C7-C8-C9 -116°; C7-C8-C9-O10 60°; C8-C9-O10-H25 -54° | 0.031 |
| 3 | H16-N1-C2-C3 -157°; C4-C5-C6-C7 49°; C6-C7-C8-C9 -114°; C7-C8-C9-O10 -176°; C8-C9-O10-H25 180° | 0.069 |
| 4 | H16-N1-C2-C3 -156°; C4-C5-C6-C7 -102°; C6-C7-C8-C9 102°; C7-C8-C9-O10 -61°; C8-C9-O10-H25 -43° | 0.082 |
| 5 | H16-N1-C2-C3 27°; C4-C5-C6-C7 62°; C6-C7-C8-C9 -117°; C7-C8-C9-O10 -60°; C8-C9-O10-H25 -64° | 0.103 |

C[Si](C)(C)/C=C/OCC1CCC1:

| conformer | shape | relative energy (eV) |
| --- | --- | --- |
| 1 | C1-Si2-C5-C6 -120°; C5-C6-O7-C8 0°; C6-O7-C8-C9 -179°; O7-C8-C9-C10 -53° | 0.000 |
| 2 | C1-Si2-C5-C6 -1°; C5-C6-O7-C8 0°; C6-O7-C8-C9 179°; O7-C8-C9-C10 -70° | 0.004 |
| 3 | C1-Si2-C5-C6 -118°; C5-C6-O7-C8 2°; C6-O7-C8-C9 80°; O7-C8-C9-C10 67° | 0.048 |
| 4 | C1-Si2-C5-C6 180°; C5-C6-O7-C8 1°; C6-O7-C8-C9 180°; O7-C8-C9-C10 72° | 0.078 |